## Conformers, computed (isolated molecules, atoms numbered as in the SMILES, hydrogens last, ±0.1 kcal/mol)

### OCC[C@@H]1CCCC[C@@]2(C(F)(F)F)CCC[C@H]12

conformer: shape, relative energy (kcal/mol)
1: H18-O1-C2-C3 -179°; O1-C2-C3-C4 -57°; C2-C3-C4-C5 -56°; C8-C9-C10-F11 179°, 0.00
2: H18-O1-C2-C3 -63°; O1-C2-C3-C4 -56°; C2-C3-C4-C5 -56°; C8-C9-C10-F11 -60°, 0.20
3: H18-O1-C2-C3 63°; O1-C2-C3-C4 60°; C2-C3-C4-C5 -134°; C8-C9-C10-F11 56°, 1.54
4: H18-O1-C2-C3 -176°; O1-C2-C3-C4 63°; C2-C3-C4-C5 -134°; C8-C9-C10-F11 -64°, 1.64
5: H18-O1-C2-C3 -177°; O1-C2-C3-C4 -55°; C2-C3-C4-C5 -52°; C8-C9-C10-F11 177°, 2.39

### OCC[C@@H]1CCCC[C@]2(C(F)(F)F)CCC[C@@H]12

1: H18-O1-C2-C3 174°; O1-C2-C3-C4 73°; C2-C3-C4-C5 60°; C8-C9-C10-F11 62°, 0.00
2: H18-O1-C2-C3 178°; O1-C2-C3-C4 -65°; C2-C3-C4-C5 -72°; C8-C9-C10-F11 62°, 0.21
3: H18-O1-C2-C3 179°; O1-C2-C3-C4 -176°; C2-C3-C4-C5 66°; C8-C9-C10-F11 62°, 0.35
4: H18-O1-C2-C3 69°; O1-C2-C3-C4 -66°; C2-C3-C4-C5 -70°; C8-C9-C10-F11 -178°, 0.35
5: H18-O1-C2-C3 -179°; O1-C2-C3-C4 177°; C2-C3-C4-C5 -74°; C8-C9-C10-F11 -59°, 0.51

### OCC[C@@H]1CCCC[C@]2(C(F)(F)F)CCC[C@H]12

1: H18-O1-C2-C3 -60°; O1-C2-C3-C4 -54°; C2-C3-C4-C5 -56°; C8-C9-C10-F11 176°, 0.00
2: H18-O1-C2-C3 60°; O1-C2-C3-C4 53°; C2-C3-C4-C5 -177°; C8-C9-C10-F11 68°, 0.08
3: H18-O1-C2-C3 180°; O1-C2-C3-C4 -177°; C2-C3-C4-C5 -156°; C8-C9-C10-F11 -65°, 0.23
4: H18-O1-C2-C3 -178°; O1-C2-C3-C4 -174°; C2-C3-C4-C5 -60°; C8-C9-C10-F11 -59°, 0.30
5: H18-O1-C2-C3 -64°; O1-C2-C3-C4 -172°; C2-C3-C4-C5 -59°; C8-C9-C10-F11 177°, 0.87

### OCC[C@@H]1CCCC[C@@]2(C(F)F)CSCC[C@@H]12

1: H18-O1-C2-C3 -69°; O1-C2-C3-C4 -66°; C2-C3-C4-C5 -151°; C8-C9-C10-F11 173°; C8 on C9 axial; C10 on C9 equatorial; C4 on C17 equatorial, 0.00
2: H18-O1-C2-C3 -177°; O1-C2-C3-C4 -56°; C2-C3-C4-C5 -56°; C8-C9-C10-F11 62°; C8 on C9 axial; C10 on C9 equatorial; C4 on C17 equatorial, 0.04
3: H18-O1-C2-C3 66°; O1-C2-C3-C4 52°; C2-C3-C4-C5 -168°; C8-C9-C10-F11 62°; C8 on C9 axial; C10 on C9 equatorial; C4 on C17 equatorial, 0.14
4: H18-O1-C2-C3 59°; O1-C2-C3-C4 -176°; C2-C3-C4-C5 -59°; C8-C9-C10-F11 180°; C8 on C9 axial; C10 on C9 equatorial; C4 on C17 equatorial, 0.79
5: H18-O1-C2-C3 75°; O1-C2-C3-C4 -59°; C2-C3-C4-C5 -56°; C8-C9-C10-F11 180°; C8 on C9 axial; C10 on C9 equatorial; C4 on C17 equatorial, 0.87

### OCC[C@@H]1CCCCN1

1: H10-O1-C2-C3 46°; O1-C2-C3-C4 -67°; C2-C3-C4-C5 -171°; C3 on C4 equatorial; hydrogen bond O1-H···N9 1.98 Å, 0.00
2: H10-O1-C2-C3 -42°; O1-C2-C3-C4 62°; C2-C3-C4-C5 57°; C3 on C4 equatorial; hydrogen bond O1-H···N9 1.99 Å, 0.18
3: H10-O1-C2-C3 -69°; O1-C2-C3-C4 44°; C2-C3-C4-C5 168°; C3 on C4 equatorial; hydrogen bond O1-H···N9 2.27 Å, 2.04
4: H10-O1-C2-C3 175°; O1-C2-C3-C4 175°; C2-C3-C4-C5 -175°; C3 on C4 equatorial, 3.92
5: H10-O1-C2-C3 58°; O1-C2-C3-C4 -178°; C2-C3-C4-C5 -65°; C3 on C4 equatorial, 4.07

### OCC[C@@H]1CCCCO1

1: H10-O1-C2-C3 46°; O1-C2-C3-C4 -73°; C2-C3-C4-C5 180°; C3 on C4 equatorial; hydrogen bond O1-H···O9 1.97 Å, 0.00
2: H10-O1-C2-C3 -44°; O1-C2-C3-C4 70°; C2-C3-C4-C5 66°; C3 on C4 equatorial; hydrogen bond O1-H···O9 1.95 Å, 1.00
3: H10-O1-C2-C3 -75°; O1-C2-C3-C4 50°; C2-C3-C4-C5 167°; C3 on C4 equatorial, 1.72
4: H10-O1-C2-C3 -176°; O1-C2-C3-C4 66°; C2-C3-C4-C5 -175°; C3 on C4 equatorial, 1.85
5: H10-O1-C2-C3 -60°; O1-C2-C3-C4 178°; C2-C3-C4-C5 -178°; C3 on C4 equatorial, 2.88